Distorted molecules: computed positions (bohr) and forces (hartree/bohr, ±0.00018); atoms in the order of the SMILES, hydrogens last

**COC[C@H](CC=O)c1ccccc1**

Energy above the relaxed shape: 0.0277 hartree

27
positions, forces
C 4.402 4.518 0.079 0.0159 -0.0583 0.0617
O 2.786 2.517 -0.734 0.0009 0.0179 -0.0007
C 2.897 0.386 0.870 0.0300 0.0110 -0.0071
C 1.020 -1.519 -0.012 0.0072 -0.0519 -0.0039
C 1.312 -2.150 -2.855 -0.0269 0.0349 0.0007
C 3.700 -3.423 -3.502 -0.0623 0.0286 -0.1188
O 5.244 -4.096 -2.157 0.0858 -0.0391 0.0861
C -1.627 -0.935 0.637 -0.0273 0.0433 -0.0181
C -2.964 -2.249 2.454 0.0170 -0.0100 0.0114
C -5.347 -1.595 3.186 -0.0311 0.0274 -0.0165
C -6.553 0.445 1.963 -0.0260 0.0009 0.0124
C -5.337 1.875 0.140 0.0260 -0.0229 -0.0052
C -2.866 1.157 -0.566 -0.0084 -0.0166 0.0243
H 6.435 3.806 0.183 -0.0225 0.0114 -0.0051
H 4.198 6.034 -1.094 -0.0043 0.0369 -0.0343
H 3.888 5.099 2.082 0.0044 -0.0049 -0.0215
H 2.565 0.916 2.814 -0.0059 0.0036 0.0088
H 4.867 -0.336 0.783 -0.0106 -0.0032 0.0008
H 1.466 -3.332 1.011 0.0003 0.0161 -0.0069
H -0.325 -3.257 -3.549 0.0097 0.0013 0.0044
H 1.175 -0.307 -3.952 0.0056 -0.0225 0.0091
H 4.033 -3.682 -5.682 -0.0100 0.0036 0.0238
H -2.068 -3.759 3.476 0.0059 -0.0066 -0.0008
H -6.410 -2.598 4.591 0.0020 -0.0056 0.0046
H -8.557 0.933 2.421 0.0212 -0.0063 -0.0007
H -6.251 3.386 -0.849 -0.0041 0.0059 0.0000
H -1.888 2.243 -1.945 0.0075 0.0051 -0.0085

**O/N=C(/CC(F)F)c1ccc(C(F)(F)F)cc1**

Energy above the relaxed shape: 0.0417 hartree

25
positions, forces
O -0.781 -1.835 5.734 0.0001 -0.0002 0.0004
N -1.749 -3.585 4.009 -0.0002 0.0001 0.0000
C -1.625 -2.796 1.725 0.0004 0.0000 0.0001
C -2.671 -4.561 -0.234 0.0000 0.0000 0.0008
C -0.696 -5.327 -2.142 0.0008 0.0002 0.0000
F -1.747 -6.912 -3.863 -0.0001 -0.0002 -0.0001
F 1.197 -6.611 -0.978 -0.0005 0.0002 -0.0002
C -0.534 -0.350 0.899 0.0179 -0.0043 0.0098
C 1.931 0.315 1.553 -0.0154 -0.0234 0.0066
C 2.966 2.566 0.689 0.1123 -0.1042 0.1055
C 1.701 3.981 -0.628 -0.1618 0.1775 -0.1684
C 2.632 6.588 -1.800 0.0125 -0.0278 0.0199
F 4.688 7.294 -0.521 0.0053 0.0078 -0.0003
F 3.310 6.369 -4.233 -0.0050 -0.0029 0.0042
F 0.972 8.491 -1.680 -0.0004 -0.0116 0.0021
C -0.934 3.533 -1.468 0.0329 -0.0283 0.0292
C -1.951 1.268 -0.628 -0.0063 0.0180 -0.0129
H -1.073 -2.669 7.319 -0.0001 -0.0001 -0.0001
H -4.215 -3.664 -1.265 0.0000 0.0000 -0.0002
H -3.386 -6.256 0.685 -0.0001 0.0001 -0.0001
H 0.149 -3.748 -3.159 -0.0001 -0.0002 0.0001
H 3.031 -0.929 2.735 -0.0006 -0.0009 0.0002
H 4.877 3.076 1.193 0.0019 -0.0023 0.0022
H -2.045 4.799 -2.621 0.0070 0.0033 0.0010
H -3.867 0.772 -1.140 -0.0004 -0.0007 0.0003